**Computed bond lengths and angles (isolated molecules, atoms numbered as in the SMILES, hydrogens last)**

N[C@H](CCO[C@@H](O)c1ccnc(Br)n1)[N+](=O)[O-]:

{"bond": "N1-C2", "length_angstrom": 1.409}
{"bond": "C2-C3", "length_angstrom": 1.525}
{"bond": "C3-C4", "length_angstrom": 1.514}
{"bond": "C4-O5", "length_angstrom": 1.426}
{"bond": "O5-C6", "length_angstrom": 1.411}
{"bond": "C6-O7", "length_angstrom": 1.379}
{"bond": "C6-C8", "length_angstrom": 1.515}
{"bond": "C8:C9", "length_angstrom": 1.387}
{"bond": "C9:C10", "length_angstrom": 1.384}
{"bond": "C10:N11", "length_angstrom": 1.338}
{"bond": "N11:C12", "length_angstrom": 1.321}
{"bond": "C12-Br13", "length_angstrom": 1.882}
{"bond": "C12:N14", "length_angstrom": 1.327}
{"bond": "C2-N15", "length_angstrom": 1.554}
{"bond": "N15=O16", "length_angstrom": 1.217}
{"bond": "N15-O17", "length_angstrom": 1.222}
{"bond": "N14:C8", "length_angstrom": 1.331}

{"angle": "N1-C2-C3", "value_degrees": 113.6}
{"angle": "N1-C2-N15", "value_degrees": 113.7}
{"angle": "C3-C2-N15", "value_degrees": 106.1}
{"angle": "C2-C3-C4", "value_degrees": 115.0}
{"angle": "C3-C4-O5", "value_degrees": 109.2}
{"angle": "C4-O5-C6", "value_degrees": 112.3}
{"angle": "O5-C6-O7", "value_degrees": 113.4}
{"angle": "O5-C6-C8", "value_degrees": 104.5}
{"angle": "O7-C6-C8", "value_degrees": 112.1}
{"angle": "C6-C8-C9", "value_degrees": 122.3}
{"angle": "C6-C8-N14", "value_degrees": 115.6}
{"angle": "C9-C8-N14", "value_degrees": 122.0}
{"angle": "C8-C9-C10", "value_degrees": 116.4}
{"angle": "C9-C10-N11", "value_degrees": 122.6}

O=N[C@H](COC(F)(F)F)c1ccc([N+](=O)[O-])cc1:

{"bond": "O1=N2", "length_angstrom": 1.200}
{"bond": "N2-C3", "length_angstrom": 1.511}
{"bond": "C3-C4", "length_angstrom": 1.511}
{"bond": "C4-O5", "length_angstrom": 1.433}
{"bond": "O5-C6", "length_angstrom": 1.342}
{"bond": "C6-F7", "length_angstrom": 1.338}
{"bond": "C6-F8", "length_angstrom": 1.317}
{"bond": "C6-F9", "length_angstrom": 1.336}
{"bond": "C3-C10", "length_angstrom": 1.502}
{"bond": "C10:C11", "length_angstrom": 1.394}
{"bond": "C11:C12", "length_angstrom": 1.388}
{"bond": "C12:C13", "length_angstrom": 1.385}
{"bond": "C13-N14", "length_angstrom": 1.470}
{"bond": "N14=O15", "length_angstrom": 1.222}
{"bond": "N14-O16", "length_angstrom": 1.221}
{"bond": "C13:C17", "length_angstrom": 1.386}
{"bond": "C17:C18", "length_angstrom": 1.388}
{"bond": "C18:C10", "length_angstrom": 1.397}

{"angle": "O1-N2-C3", "value_degrees": 113.1}
{"angle": "N2-C3-C4", "value_degrees": 106.9}
{"angle": "N2-C3-C10", "value_degrees": 107.2}
{"angle": "C4-C3-C10", "value_degrees": 111.7}
{"angle": "C3-C4-O5", "value_degrees": 106.3}
{"angle": "C4-O5-C6", "value_degrees": 114.9}
{"angle": "O5-C6-F7", "value_degrees": 112.2}
{"angle": "O5-C6-F8", "value_degrees": 108.4}
{"angle": "O5-C6-F9", "value_degrees": 112.3}
{"angle": "F7-C6-F8", "value_degrees": 108.6}
{"angle": "F7-C6-F9", "value_degrees": 106.6}
{"angle": "F8-C6-F9", "value_degrees": 108.6}
{"angle": "C3-C10-C11", "value_degrees": 119.9}
{"angle": "C3-C10-C18", "value_degrees": 120.5}

CC(=O)N(C)CC(F)(F)F:

{"bond": "C1-C2", "length_angstrom": 1.508}
{"bond": "C2=O3", "length_angstrom": 1.218}
{"bond": "C2-N4", "length_angstrom": 1.374}
{"bond": "N4-C5", "length_angstrom": 1.453}
{"bond": "N4-C6", "length_angstrom": 1.439}
{"bond": "C6-C7", "length_angstrom": 1.513}
{"bond": "C7-F8", "length_angstrom": 1.331}
{"bond": "C7-F9", "length_angstrom": 1.344}
{"bond": "C7-F10", "length_angstrom": 1.336}

{"angle": "C1-C2-O3", "value_degrees": 121.7}
{"angle": "C1-C2-N4", "value_degrees": 116.6}
{"angle": "O3-C2-N4", "value_degrees": 121.7}
{"angle": "C2-N4-C5", "value_degrees": 123.5}
{"angle": "C2-N4-C6", "value_degrees": 117.7}
{"angle": "C5-N4-C6", "value_degrees": 118.5}
{"angle": "N4-C6-C7", "value_degrees": 112.7}
{"angle": "C6-C7-F8", "value_degrees": 112.2}
{"angle": "C6-C7-F9", "value_degrees": 111.7}
{"angle": "C6-C7-F10", "value_degrees": 110.4}
{"angle": "F8-C7-F9", "value_degrees": 107.0}
{"angle": "F8-C7-F10", "value_degrees": 108.1}
{"angle": "F9-C7-F10", "value_degrees": 107.2}

NC(=O)COC(=O)Cc1ccccc1:

{"bond": "N1-C2", "length_angstrom": 1.350}
{"bond": "C2=O3", "length_angstrom": 1.215}
{"bond": "C2-C4", "length_angstrom": 1.519}
{"bond": "C4-O5", "length_angstrom": 1.430}
{"bond": "O5-C6", "length_angstrom": 1.353}
{"bond": "C6=O7", "length_angstrom": 1.200}
{"bond": "C6-C8", "length_angstrom": 1.509}
{"bond": "C8-C9", "length_angstrom": 1.511}
{"bond": "C9:C10", "length_angstrom": 1.395}
{"bond": "C10:C11", "length_angstrom": 1.390}
{"bond": "C11:C12", "length_angstrom": 1.392}
{"bond": "C12:C13", "length_angstrom": 1.390}
{"bond": "C13:C14", "length_angstrom": 1.392}
{"bond": "C14:C9", "length_angstrom": 1.394}

{"angle": "N1-C2-O3", "value_degrees": 124.3}
{"angle": "N1-C2-C4", "value_degrees": 116.4}
{"angle": "O3-C2-C4", "value_degrees": 119.4}
{"angle": "C2-C4-O5", "value_degrees": 113.0}
{"angle": "C4-O5-C6", "value_degrees": 116.0}
{"angle": "O5-C6-O7", "value_degrees": 124.2}
{"angle": "O5-C6-C8", "value_degrees": 110.1}
{"angle": "O7-C6-C8", "value_degrees": 125.6}
{"angle": "C6-C8-C9", "value_degrees": 108.1}
{"angle": "C8-C9-C10", "value_degrees": 119.9}
{"angle": "C8-C9-C14", "value_degrees": 120.9}
{"angle": "C10-C9-C14", "value_degrees": 119.1}
{"angle": "C9-C10-C11", "value_degrees": 120.5}
{"angle": "C10-C11-C12", "value_degrees": 120.1}

COCC(=O)N(C)CCc1ccccc1:

{"bond": "C1-O2", "length_angstrom": 1.414}
{"bond": "O2-C3", "length_angstrom": 1.409}
{"bond": "C3-C4", "length_angstrom": 1.527}
{"bond": "C4=O5", "length_angstrom": 1.227}
{"bond": "C4-N6", "length_angstrom": 1.353}
{"bond": "N6-C7", "length_angstrom": 1.453}
{"bond": "N6-C8", "length_angstrom": 1.456}
{"bond": "C8-C9", "length_angstrom": 1.532}
{"bond": "C9-C10", "length_angstrom": 1.502}
{"bond": "C10:C11", "length_angstrom": 1.394}
{"bond": "C11:C12", "length_angstrom": 1.392}
{"bond": "C12:C13", "length_angstrom": 1.391}
{"bond": "C13:C14", "length_angstrom": 1.391}
{"bond": "C14:C15", "length_angstrom": 1.390}
{"bond": "C15:C10", "length_angstrom": 1.396}

{"angle": "C1-O2-C3", "value_degrees": 111.7}
{"angle": "O2-C3-C4", "value_degrees": 114.4}
{"angle": "C3-C4-O5", "value_degrees": 119.7}
{"angle": "C3-C4-N6", "value_degrees": 118.3}
{"angle": "O5-C4-N6", "value_degrees": 121.9}
{"angle": "C4-N6-C7", "value_degrees": 125.2}
{"angle": "C4-N6-C8", "value_degrees": 117.4}
{"angle": "C7-N6-C8", "value_degrees": 117.4}
{"angle": "N6-C8-C9", "value_degrees": 113.0}
{"angle": "C8-C9-C10", "value_degrees": 112.3}
{"angle": "C9-C10-C11", "value_degrees": 120.5}
{"angle": "C9-C10-C15", "value_degrees": 120.9}
{"angle": "C11-C10-C15", "value_degrees": 118.6}
{"angle": "C10-C11-C12", "value_degrees": 120.8}

FC[C@H]1N[C@H]1c1ccco1:

{"bond": "F1-C2", "length_angstrom": 1.387}
{"bond": "C2-C3", "length_angstrom": 1.493}
{"bond": "C3-N4", "length_angstrom": 1.466}
{"bond": "N4-C5", "length_angstrom": 1.466}
{"bond": "C5-C6", "length_angstrom": 1.468}
{"bond": "C6:C7", "length_angstrom": 1.356}
{"bond": "C7:C8", "length_angstrom": 1.433}
{"bond": "C8:C9", "length_angstrom": 1.354}
{"bond": "C9:O10", "length_angstrom": 1.361}
{"bond": "C5-C3", "length_angstrom": 1.489}
{"bond": "O10:C6", "length_angstrom": 1.362}

{"angle": "F1-C2-C3", "value_degrees": 109.3}
{"angle": "C2-C3-N4", "value_degrees": 114.4}
{"angle": "C2-C3-C5", "value_degrees": 121.8}
{"angle": "N4-C3-C5", "value_degrees": 59.5}
{"angle": "C3-N4-C5", "value_degrees": 61.1}
{"angle": "N4-C5-C6", "value_degrees": 115.2}
{"angle": "N4-C5-C3", "value_degrees": 59.5}
{"angle": "C6-C5-C3", "value_degrees": 122.6}
{"angle": "C5-C6-C7", "value_degrees": 133.2}
{"angle": "C5-C6-O10", "value_degrees": 116.2}
{"angle": "C7-C6-O10", "value_degrees": 110.5}
{"angle": "C6-C7-C8", "value_degrees": 106.0}
{"angle": "C7-C8-C9", "value_degrees": 106.1}
{"angle": "C8-C9-O10", "value_degrees": 110.6}